A distorted molecule, calculated positions (Å) and forces (kcal/mol/Å, ±0.2). Atoms in the order of the SMILES, hydrogens last

COOc1ccccn1

Energy above the relaxed shape: 79.1 kcal/mol

atom x y z Fx Fy Fz
C1 2.834 0.835 -0.584 46.5 -7.5 -12.4
O2 1.755 0.463 -1.340 -53.2 -1.8 -43.0
O3 1.269 -0.869 -0.929 -49.1 37.8 44.1
C4 -0.114 -0.637 -0.146 126.9 142.5 -132.8
C5 -0.761 0.696 -0.232 220.2 -11.7 -98.3
C6 -1.836 0.664 0.396 -195.1 7.9 88.5
C7 -2.411 -0.569 0.920 -51.4 140.4 -5.1
C8 -1.699 -1.623 0.706 -212.7 -142.7 151.3
N9 -0.628 -1.673 0.181 196.2 -95.7 -69.8
H10 3.502 -0.016 -0.656 20.4 5.5 4.5
H11 3.330 1.789 -0.995 -25.9 -34.9 10.9
H12 2.541 0.910 0.419 -4.7 15.1 38.1
H13 -0.221 1.576 -0.808 -30.7 -47.4 36.3
H14 -2.471 1.551 0.475 5.0 -4.5 -0.2
H15 -3.428 -0.423 1.292 13.3 -20.0 5.9
H16 -2.030 -2.588 1.184 -5.6 16.8 -17.9